Reaction energies (calculated, gas phase, 298.15 K, from a machine-learned potential, ±0.5 kcal/mol):

reaction: type | ΔH (kcal/mol) | Gibbs energy of reaction (kcal/mol)
CCNCSC + OO -> CCNCS(C)=O + O: oxidation of the sulfur atom with hydrogen peroxide | -52.7 | -51.1
CCNCSC + C -> CC + CNCSC: exchange of groups with methane | 4.5 | 3.8
CCNCSC + ClCl -> CSCNC(C)Cl + Cl: chlorination of a saturated carbon | -36.0 | -35.2
CCNCSC + ClCl -> CCNC(Cl)SC + Cl: chlorination of a saturated carbon | -32.6 | -32.1
[C-]#[N+]CC(C)=O + ClCl -> [C-]#[N+]CC(=O)CCl + Cl: chlorination of a saturated carbon | -23.2 | -22.7
[C-]#[N+]CC(C)=O + C#N -> [C-]#[N+]CC(C)(O)C#N: addition of hydrogen cyanide to the carbonyl group | -11.1 | 0.5
[C-]#[N+]CC(C)=O + [H][H] -> [C-]#[N+]CC(C)O: hydrogenation of the C=O bond | -17.7 | -8.5
[C-]#[N+]CC(C)=O + NO -> [C-]#[N+]CC(C)=NO + O: oxime formation | -11.7 | -9.9